Enthalpies of isomers, calculated (gas phase, 298.15 K):

C5H13B (±0.3 kcal/mol):

isomer: ΔH relative to the lowest isomer listed (kcal/mol)
- CCCB(C)C: 0.0
- CBC(C)(C)C: 11.6
- CCBCCC: 14.1
- CCBC(C)C: 15.4
- BCC(C)(C)C: 19.5

C17H23FN2O4 (±1 kcal/mol):

- CCN(C(C)=O)c1c(NC)ccc(OCC2(C(=O)O)CCC2)c1F: 0.0
- COC(=O)[C@@H]1[C@H](CCO)[C@@H](/C=N/[C@@H]2Cc3cnoc3C2)CC[C@@H]1F: 34.3

C10H17FO (±0.2 kcal/mol):

- CCO[C@]12CCC[C@@]1(F)CCC2: 0.0
- CCO[C@]12CCC[C@]1(F)CCC2: 4.5